**Reaction energies, calculated (isolated molecules, 298.15 K, ±3 kJ/mol)**

reaction	type	reaction enthalpy (kJ/mol)	ΔG (kJ/mol)
C=CS(=O)(=O)CCc1ccc(C)cc1 + hydrogen chloride, Cl = Cc1ccc(CCS(=O)(=O)C(C)Cl)cc1	addition of hydrogen chloride to the C=C bond	-72	-26
C=CS(=O)(=O)CCc1ccc(Cl)cc1 + hydrogen chloride, Cl = CC(Cl)S(=O)(=O)CCc1ccc(Cl)cc1	addition of hydrogen chloride to the C=C bond	-71	-25
C=CS(=O)(=O)CCc1ccc(F)cc1 + water, O = CC(O)S(=O)(=O)CCc1ccc(F)cc1	addition of water to the C=C bond	-68	-21
C=CS(=O)(=O)CCc1ccc(N)cc1 + hydrogen, [H][H] = CCS(=O)(=O)CCc1ccc(N)cc1	hydrogenation of the C=C bond	-143	-106
C=CS(=O)(=O)CCc1ccc([N+](=O)[O-])cc1 + hydrogen bromide, Br = CC(Br)S(=O)(=O)CCc1ccc([N+](=O)[O-])cc1	addition of hydrogen bromide to the C=C bond	-75	-30
C=C(C)CCS(C)=O + hydrogen bromide, Br = CC(CBr)CCS(C)=O	addition of hydrogen bromide to the C=C bond	-62	-15
CC(=O)NCCS(C)=O + methane, C = ethane, CC + CS(=O)CCNC=O	exchange of groups with methane	38	37
COc1ccc(CCS(C)=O)cc1 + chlorine, ClCl = COc1ccc(CCS(C)=O)cc1Cl + hydrogen chloride, Cl	chlorination of the aromatic ring	-117	-114
CS(=O)CCC(F)F + methane, C = CCC(F)F + dimethyl sulfoxide, CS(C)=O	exchange of groups with methane	10	1
CS(=O)CCC1CCC1 + methane, C = methylcyclobutane, CC1CCC1 + CCS(C)=O	exchange of groups with methane	13	4
CS(=O)CCC1CO1 + chlorine, ClCl = CS(=O)C(Cl)CC1CO1 + hydrogen chloride, Cl	chlorination of a saturated carbon	-119	-116
CS(=O)CCOC(F)(F)F + chlorine, ClCl = CS(=O)CC(Cl)OC(F)(F)F + hydrogen chloride, Cl	chlorination of a saturated carbon	-117	-114